Enthalpies of isomers, computed (isolated molecules, 298.15 K, from a machine-learned potential, ±0.4 kcal/mol)

C16H23N3O3S:

| isomer | ΔH relative to the lowest isomer listed (kcal/mol) |
| --- | --- |
| CCO[C@]1([N+](=O)[O-])CNC[C@@H](CCc2nccc3c2SCC3)C1 | 1.1 |
| CCO[C@]1([N+](=O)[O-])CNC[C@H](CCc2nccc3c2SCC3)C1 | 0.0 |

C7H14N2O2:

| isomer | ΔH relative to the lowest isomer listed (kcal/mol) |
| --- | --- |
| C=CCOC(=O)[C@H](N)N(C)C | 11.4 |
| CC(=O)N/C=C\OCN(C)C | 7.6 |
| N[C@H](CO)C(=O)NCC1CC1 | 0.0 |

C17H18F2O3:

| isomer | ΔH relative to the lowest isomer listed (kcal/mol) |
| --- | --- |
| C=C[C@H]1[C@H]2CCO[C@@H]2OC[C@@H]1C(=O)c1cccc(C(F)F)c1 | 7.7 |
| C=C[C@H]1[C@H]2CCO[C@@H]2OC[C@H]1C(=O)c1cccc(C(F)F)c1 | 6.6 |
| C=C[C@H]1[C@H]2CCO[C@H]2OC[C@H]1C(=O)c1cccc(C(F)F)c1 | 3.4 |
| C=C[C@H]1[C@H]2CCO[C@H]2OC[C@@H]1C(=O)c1cccc(C(F)F)c1 | 0.0 |

C6H6O3S:

| isomer | ΔH relative to the lowest isomer listed (kcal/mol) |
| --- | --- |
| C#CCOC(=S)CC(=O)O | 51.3 |
| C#CCC(=S)OCC(=O)O | 51.1 |
| O=C(O)OCc1cccs1 | 0.0 |